Calculated bonds broken and formed (isolated molecules, 298.15 K, bond dissociation enthalpies in kJ/mol, ±2 kJ/mol)

CC(C)c1nc(N)cs1 + hydrogen bromide (Br) → CC(C)Br + Nc1cscn1; broken C-C in CC(C)c1nc(N)cs1 431.6, Br-H in hydrogen bromide (Br) 364.7; formed C-Br in CC(C)Br 297.8, C-H in Nc1cscn1 469.0; ΔH 796.3 - 766.8 = 29.5 kJ/mol

C=C(C)C(C)N + hydrogen bromide (Br) → CC(N)Br + propene (C=CC); broken C-C in C=C(C)C(C)N 380.6, Br-H in hydrogen bromide (Br) 364.7; formed C-Br in CC(N)Br 289.9, C-H in propene (C=CC) 450.4; ΔH 745.3 - 740.3 = 5.0 kJ/mol

CCC(CO)c1ccccc1 + hydrogen bromide (Br) → bromobenzene (Brc1ccccc1) + 1-butanol (CCCCO); broken C-C in CCC(CO)c1ccccc1 431.6, Br-H in hydrogen bromide (Br) 364.7; formed C-Br in bromobenzene (Brc1ccccc1) 343.3, C-H in 1-butanol (CCCCO) 416.0; ΔH 796.3 - 759.3 = 37.0 kJ/mol